Reaction thermochemistry (calculated, isolated molecules, 298.15 K, machine-learned potential, ±3 kJ/mol):

reaction: type | ΔH (kJ/mol) | Gibbs energy of reaction (kJ/mol)
CC(C)(C)CC(=O)CC#N + hydrogen, [H][H] -> CC(C)(C)CC(O)CC#N: hydrogenation of the C=O bond | -67 | -29